Computed conformers (isolated molecules, atoms numbered as in the SMILES, hydrogens last, from a machine-learned potential, ±0.1 kcal/mol):

CC[C@@H](C)[C@@H]1CO[C@@H](S(C)(=O)=O)C[C@H]1C:

conformer: shape, relative energy (kcal/mol)
- 1: C1-C2-C3-C4 178°; C2-C3-C5-C6 -55°; O7-C8-S9-C10 -50°; C3 on C5 equatorial; S9 on C8 equatorial; C15 on C14 equatorial, 0.00
- 2: C1-C2-C3-C4 178°; C2-C3-C5-C6 -56°; O7-C8-S9-C10 50°; C3 on C5 equatorial; S9 on C8 equatorial; C15 on C14 equatorial, 0.78
- 3: C1-C2-C3-C4 60°; C2-C3-C5-C6 -75°; O7-C8-S9-C10 -54°, 1.36
- 4: C1-C2-C3-C4 64°; C2-C3-C5-C6 84°; O7-C8-S9-C10 -51°; C3 on C5 equatorial; S9 on C8 equatorial; C15 on C14 equatorial, 1.76
- 5: C1-C2-C3-C4 59°; C2-C3-C5-C6 58°; O7-C8-S9-C10 -54°, 2.82

CC[C@@H](C)[C@@H]1CO[C@H](S(C)(=O)=O)C[C@H]1C:

- 1: C1-C2-C3-C4 71°; C2-C3-C5-C6 -168°; O7-C8-S9-C10 55°, 0.00
- 2: C1-C2-C3-C4 -37°; C2-C3-C5-C6 -57°; O7-C8-S9-C10 53°; C3 on C5 equatorial; S9 on C8 axial; C15 on C14 equatorial, 0.00
- 3: C1-C2-C3-C4 177°; C2-C3-C5-C6 -58°; O7-C8-S9-C10 55°, 0.17
- 4: C1-C2-C3-C4 179°; C2-C3-C5-C6 -56°; O7-C8-S9-C10 158°; C3 on C5 equatorial; S9 on C8 axial; C15 on C14 equatorial, 1.49
- 5: C1-C2-C3-C4 71°; C2-C3-C5-C6 -60°; O7-C8-S9-C10 153°; C3 on C5 equatorial; S9 on C8 axial; C15 on C14 equatorial, 1.71